Effects of one substituent, calculated (gas phase, 298.15 K, ±2 kJ/mol)

**Bond dissociation enthalpy**

substituent: molecule | product | bond dissociation enthalpy (kJ/mol)
vinyl: C=CC(C)CCO | C=C[CH]CCO + [CH3] | 316
phenyl: CC(CCO)c1ccccc1 | [CH3] + OCC[CH]c1ccccc1 | 324
ethynyl: C#CC(C)CCO | C#C[CH]CCO + [CH3] | 325
formyl: CC(C=O)CCO | [CH3] + O=C[CH]CCO | 332
acetyl: CC(=O)C(C)CCO | CC(=O)[CH]CCO + [CH3] | 338
dimethylamino: CC(CCO)N(C)C | [CH3] + CN(C)[CH]CCO | 343
methylthio: CSC(C)CCO | CS[CH]CCO + [CH3] | 344
carboxy: CC(CCO)C(=O)O | [CH3] + O=C(O)[CH]CCO | 346
methoxycarbonyl: COC(=O)C(C)CCO | COC(=O)[CH]CCO + [CH3] | 346
cyano: CC(C#N)CCO | [CH3] + N#C[CH]CCO | 347
carbamoyl: CC(CCO)C(N)=O | [CH3] + NC(=O)[CH]CCO | 347
mercapto: CC(S)CCO | [CH3] + OCC[CH]S | 352
amino: CC(N)CCO | [CH3] + N[CH]CCO | 356
tert-butyl: CC(CCO)C(C)(C)C | [CH3] + CC(C)(C)[CH]CCO | 357
hydroxy: CC(O)CCO | [CH3] + O[CH]CCO | 359
acetamido: CC(=O)NC(C)CCO | CC(=O)N[CH]CCO + [CH3] | 360
isopropyl: CC(C)C(C)CCO | CC(C)[CH]CCO + [CH3] | 362
methoxy: COC(C)CCO | CO[CH]CCO + [CH3] | 363
cyclopropyl: CC(CCO)C1CC1 | [CH3] + OCC[CH]C1CC1 | 364
ethyl: CCC(C)CCO | CC[CH]CCO + [CH3] | 365
aminomethyl: CC(CN)CCO | [CH3] + NC[CH]CCO | 366
benzyl: CC(CCO)Cc1ccccc1 | [CH3] + OCC[CH]Cc1ccccc1 | 367
methyl: CC(C)CCO | [CH3] + C[CH]CCO | 367
hydroxymethyl: CC(CO)CCO | [CH3] + OC[CH]CCO | 368
nitro: CC(CCO)[N+](=O)[O-] | [CH3] + O=[N+]([O-])[CH]CCO | 369
methylsulfonyl: CC(CCO)S(C)(=O)=O | [CH3] + CS(=O)(=O)[CH]CCO | 374
chloro: CC(Cl)CCO | [CH3] + OCC[CH]Cl | 375
bromo: CC(Br)CCO | [CH3] + OCC[CH]Br | 378
trifluoromethyl: CC(CCO)C(F)(F)F | [CH3] + OCC[CH]C(F)(F)F | 381
phosphonooxy: CC(CCO)OP(=O)(O)O | [CH3] + O=P(O)(O)O[CH]CCO | 383
sulfooxy: CC(CCO)OS(=O)(=O)O | [CH3] + O=S(=O)(O)O[CH]CCO | 385
dimethoxyphosphoryloxy: COP(=O)(OC)OC(C)CCO | COP(=O)(OC)O[CH]CCO + [CH3] | 385
acetoxy: CC(=O)OC(C)CCO | CC(=O)O[CH]CCO + [CH3] | 387
methylsulfonyloxy: CC(CCO)OS(C)(=O)=O | [CH3] + CS(=O)(=O)O[CH]CCO | 388
fluoro: CC(F)CCO | [CH3] + OCC[CH]F | 389

substituent: molecule | product | bond dissociation enthalpy (kJ/mol)
vinyl: C=CCC(O)CN(C)C | C=C[CH]C(O)CN(C)C + [H] | 360
phenyl: CN(C)CC(O)Cc1ccccc1 | CN(C)CC(O)[CH]c1ccccc1 + [H] | 374
ethynyl: C#CCC(O)CN(C)C | C#C[CH]C(O)CN(C)C + [H] | 378
formyl: CN(C)CC(O)CC=O | CN(C)CC(O)[CH]C=O + [H] | 382
dimethylamino: CN(C)CC(O)CN(C)C | CN(C)[CH]C(O)CN(C)C + [H] | 384
amino: CN(C)CC(O)CN | CN(C)CC(O)[CH]N + [H] | 385
acetyl: CC(=O)CC(O)CN(C)C | CC(=O)[CH]C(O)CN(C)C + [H] | 387
mercapto: CN(C)CC(O)CS | CN(C)CC(O)[CH]S + [H] | 392
methylthio: CSCC(O)CN(C)C | CS[CH]C(O)CN(C)C + [H] | 392
acetamido: CC(=O)NCC(O)CN(C)C | CC(=O)N[CH]C(O)CN(C)C + [H] | 394
cyano: CN(C)CC(O)CC#N | CN(C)CC(O)[CH]C#N + [H] | 394
methoxycarbonyl: COC(=O)CC(O)CN(C)C | COC(=O)[CH]C(O)CN(C)C + [H] | 397
carboxy: CN(C)CC(O)CC(=O)O | CN(C)CC(O)[CH]C(=O)O + [H] | 398
hydroxy: CN(C)CC(O)CO | CN(C)CC(O)[CH]O + [H] | 399
methoxy: COCC(O)CN(C)C | CO[CH]C(O)CN(C)C + [H] | 403
carbamoyl: CN(C)CC(O)CC(N)=O | CN(C)CC(O)[CH]C(N)=O + [H] | 405
nitro: CN(C)CC(O)C[N+](=O)[O-] | CN(C)CC(O)[CH][N+](=O)[O-] + [H] | 407
cyclopropyl: CN(C)CC(O)CC1CC1 | CN(C)CC(O)[CH]C1CC1 + [H] | 408
chloro: CN(C)CC(O)CCl | CN(C)CC(O)[CH]Cl + [H] | 413
acetoxy: CC(=O)OCC(O)CN(C)C | CC(=O)O[CH]C(O)CN(C)C + [H] | 415
benzyl: CN(C)CC(O)CCc1ccccc1 | CN(C)CC(O)[CH]Cc1ccccc1 + [H] | 416
tert-butyl: CN(C)CC(O)CC(C)(C)C | CN(C)CC(O)[CH]C(C)(C)C + [H] | 417
hydroxymethyl: CN(C)CC(O)CCO | CN(C)CC(O)[CH]CO + [H] | 418
bromo: CN(C)CC(O)CBr | CN(C)CC(O)[CH]Br + [H] | 418
phosphono: CN(C)CC(O)CP(=O)(O)O | CN(C)CC(O)[CH]P(=O)(O)O + [H] | 419
methyl: CCC(O)CN(C)C | C[CH]C(O)CN(C)C + [H] | 419
aminomethyl: CN(C)CC(O)CCN | CN(C)CC(O)[CH]CN + [H] | 420
ethyl: CCCC(O)CN(C)C | CC[CH]C(O)CN(C)C + [H] | 421
isopropyl: CC(C)CC(O)CN(C)C | CC(C)[CH]C(O)CN(C)C + [H] | 421
fluoro: CN(C)CC(O)CF | CN(C)CC(O)[CH]F + [H] | 422
trifluoromethyl: CN(C)CC(O)CC(F)(F)F | CN(C)CC(O)[CH]C(F)(F)F + [H] | 429
H: CC(O)CN(C)C | [CH2]C(O)CN(C)C + [H] | 430
methylsulfonyl: CN(C)CC(O)CS(C)(=O)=O | CN(C)CC(O)[CH]S(C)(=O)=O + [H] | 433

**Deprotonation enthalpy**

substituent: molecule | product | deprotonation enthalpy (kJ/mol)
methylsulfonyl: CS(=O)(=O)C1=CC1C=O | CS(=O)(=O)C1=C[C-]1C=O | 1505
2-thienyl: O=CC1C=C1c1cccs1 | O=C[C-]1C=C1c1cccs1 | 1581
vinyl: C=CC1=CC1C=O | C=CC1=C[C-]1C=O | 1590
allyl: C=CCC1=CC1C=O | C=CCC1=C[C-]1C=O | 1624
H: O=CC1C=C1 | O=C[C-]1C=C1 | 1626
isopropyl: CC(C)C1=CC1C=O | CC(C)C1=C[C-]1C=O | 1627
methyl: CC1=CC1C=O | CC1=C[C-]1C=O | 1630